**Bond strengths (computed, isolated molecules, 298.15 K, from a machine-learned potential, ±2 kJ/mol)**

CCC12CCCCC1(NC(C)=O)CCC2O:

bond,radicals formed,bond dissociation enthalpy (kJ/mol)
C-C,methyl radical ([CH3]) + [CH2]C12CCCCC1(NC(C)=O)CCC2O,368.4
C-C,ethyl radical ([CH2]C) + CC(=O)NC12CCCC[C]1C(O)CC2,333.2
C-N,CCC12CCCC[C]1CCC2O + CC([NH])=O,390.7
C-N,CCC12CCCCC1([NH])CCC2O + acetyl radical (C[C]=O),407.2
C-C,CCC12CCCCC1(N[C]=O)CCC2O + methyl radical ([CH3]),373.5
C-O,CCC12[CH]CCC1(NC(C)=O)CCCC2 + hydroxyl radical ([OH]),393.0
C-H,[CH2]CC12CCCCC1(NC(C)=O)CCC2O + hydrogen atom ([H]),433.9
C-H,C[CH]C12CCCCC1(NC(C)=O)CCC2O + hydrogen atom ([H]),416.0
C-H,CCC12[CH]CCCC1(NC(C)=O)CCC2O + hydrogen atom ([H]),423.6
C-H,CCC12C[CH]CCC1(NC(C)=O)CCC2O + hydrogen atom ([H]),422.6
C-H,CCC12CC[CH]CC1(NC(C)=O)CCC2O + hydrogen atom ([H]),423.5
C-H,CCC12CCC[CH]C1(NC(C)=O)CCC2O + hydrogen atom ([H]),419.5
N-H,CCC12CCCCC1([N]C(C)=O)CCC2O + hydrogen atom ([H]),453.5
C-H,[CH2]C(=O)NC12CCCCC1(CC)C(O)CC2 + hydrogen atom ([H]),423.9
C-H,CCC12CCCCC1(NC(C)=O)[CH]CC2O + hydrogen atom ([H]),401.7
C-H,CCC12CCCCC1(NC(C)=O)C[CH]C2O + hydrogen atom ([H]),418.6
C-H,CCC12CCCCC1(NC(C)=O)CC[C]2O + hydrogen atom ([H]),395.5
O-H,CCC12CCCCC1(NC(C)=O)CCC2[O] + hydrogen atom ([H]),444.0

CCC12CCCCC1N2:

bond,radicals formed,bond dissociation enthalpy (kJ/mol)
C-C,methyl radical ([CH3]) + [CH2]C12CCCCC1N2,360.1
C-C,ethyl radical ([CH2]C) + C1CCC2N[C]2C1,397.1
C-H,[CH2]CC12CCCCC1N2 + hydrogen atom ([H]),423.7
C-H,C[CH]C12CCCCC1N2 + hydrogen atom ([H]),402.9
C-H,CCC12[CH]CCCC1N2 + hydrogen atom ([H]),402.0
C-H,CCC12C[CH]CCC1N2 + hydrogen atom ([H]),410.2
C-H,CCC12CC[CH]CC1N2 + hydrogen atom ([H]),408.8
C-H,CCC12CCC[CH]C1N2 + hydrogen atom ([H]),397.3
C-H,CCC12CCCC[C]1N2 + hydrogen atom ([H]),430.4
N-H,CCC12CCCCC1[N]2 + hydrogen atom ([H]),393.6

CCC1C(B(O)O)CSC1C(=O)O:

bond,radicals formed,bond dissociation enthalpy (kJ/mol)
C-C,methyl radical ([CH3]) + [CH2]C1C(B(O)O)CSC1C(=O)O,375.5
C-C,ethyl radical ([CH2]C) + O=C(O)C1[CH]C(B(O)O)CS1,373.8
C-B,CCC1[CH]CSC1C(=O)O + O[B]O,422.9
B-O,CCC1C([B]O)CSC1C(=O)O + hydroxyl radical ([OH]),622.9
C-C,CCC1[CH]SCC1B(O)O + O=[C]O,346.3
C-O,CCC1C([C]=O)SCC1B(O)O + hydroxyl radical ([OH]),451.6
C-H,[CH2]CC1C(B(O)O)CSC1C(=O)O + hydrogen atom ([H]),423.2
C-H,C[CH]C1C(B(O)O)CSC1C(=O)O + hydrogen atom ([H]),412.0
C-H,CC[C]1C(B(O)O)CSC1C(=O)O + hydrogen atom ([H]),407.2
C-H,CCC1[C](B(O)O)CSC1C(=O)O + hydrogen atom ([H]),384.7
O-H,CCC1C(B([O])O)CSC1C(=O)O + hydrogen atom ([H]),473.5
C-H,CCC1C(B(O)O)[CH]SC1C(=O)O + hydrogen atom ([H]),384.6
C-H,CCC1[C](C(=O)O)SCC1B(O)O + hydrogen atom ([H]),345.0
O-H,CCC1C(B(O)O)CSC1C([O])=O + hydrogen atom ([H]),427.6